**Proton affinities, computed (isolated molecules, 298.15 K, machine-learned potential, ±3 kJ/mol)**

O=C(O)c1ncc(Cc2nccc3c2CNCN3)cc1Br:

ion formed: atom | proton affinity (kJ/mol)
O=C(O)c1ncc(Cc2[nH+]ccc3c2CNCN3)cc1Br: N | 975.9
O=C(O)c1[nH+]cc(Cc2nccc3c2CNCN3)cc1Br: N | 950.4
O=C(O)c1ncc(Cc2nccc3c2C[NH2+]CN3)cc1Br: N | 896.7
OC(=[OH+])c1ncc(Cc2nccc3c2CNCN3)cc1Br: O | 889.2
O=C(O)c1ncc(Cc2nccc3c2CNC[NH2+]3)cc1Br: N | 867.7

O=C1CCC(F)CC1[N+](=O)[O-]:

O=[N+]([O-])C1CC(F)CCC1=[OH+]: O | 798.9